**Calculated torsional energies (isolated molecules, the rest relaxed at each angle, atoms numbered as in the SMILES, hydrogens last, machine-learned potential, ±0.004 eV)**

**CCc1ccc(C2CCC2)s1**

C1-C2-C3-C4 angle (degrees): relative energy (eV)
- -165: 0.041
- -150: 0.022
- -135: 0.007
- -120: 0.000
- -105: 0.001
- -90: 0.008
- -75: 0.021
- -60: 0.031
- -45: 0.032
- -30: 0.025
- -15: 0.015
- 0: 0.011
- 15: 0.015
- 30: 0.025
- 45: 0.032
- 60: 0.031
- 75: 0.021
- 90: 0.008
- 105: 0.001
- 120: 0.000
- 135: 0.007
- 150: 0.022
- 165: 0.041
- 180: 0.052

**C[C@@H](C=O)C(F)F**

C1-C2-C3-O4 angle (degrees): relative energy (eV)
- -165: 0.115
- -150: 0.084
- -135: 0.059
- -120: 0.043
- -105: 0.033
- -90: 0.032
- -75: 0.033
- -60: 0.031
- -45: 0.022
- -30: 0.009
- -15: 0.000
- 0: 0.006
- 15: 0.029
- 30: 0.064
- 45: 0.103
- 60: 0.138
- 75: 0.156
- 90: 0.151
- 105: 0.139
- 120: 0.134
- 135: 0.140
- 150: 0.154
- 165: 0.161
- 180: 0.147

**COC[N@@]1C[C@@H]1Br**

O2-C3-N4-C5 angle (degrees): relative energy (eV)
- -165: 0.142
- -150: 0.131
- -135: 0.149
- -120: 0.188
- -105: 0.215
- -90: 0.194
- -75: 0.130
- -60: 0.058
- -45: 0.009
- -30: 0.000
- -15: 0.033
- 0: 0.099
- 15: 0.172
- 30: 0.215
- 45: 0.206
- 60: 0.167
- 75: 0.133
- 90: 0.126
- 105: 0.149
- 120: 0.195
- 135: 0.239
- 150: 0.250
- 165: 0.222
- 180: 0.177

**C=C[C@@H]1CCC1=O**

C1-C2-C3-C4 angle (degrees): relative energy (eV)
- -165: 0.044
- -150: 0.021
- -135: 0.011
- -120: 0.014
- -105: 0.033
- -90: 0.059
- -75: 0.078
- -60: 0.071
- -45: 0.041
- -30: 0.011
- -15: 0.000
- 0: 0.013
- 15: 0.040
- 30: 0.069
- 45: 0.087
- 60: 0.085
- 75: 0.066
- 90: 0.042
- 105: 0.025
- 120: 0.021
- 135: 0.030
- 150: 0.049
- 165: 0.065
- 180: 0.062